**Calculated conformers (isolated molecules, atoms numbered as in the SMILES, hydrogens last, machine-learned potential, ±0.004 eV)**

O=C(Cc1cn[nH]n1)[C@H]1CC[C@H]2[C@@H](CS[C@H]2C(F)(F)F)C1:

conformer,shape,energy above the lowest (eV)
1,O1-C2-C3-C4 -122°; C2-C3-C4-C5 82°; O1-C2-C9-C10 -48°; S15-C16-C17-F18 -52°; C2 on C9 equatorial; C16 on C12 equatorial; C14 on C13 equatorial,0.000
2,O1-C2-C3-C4 138°; C2-C3-C4-C5 -80°; O1-C2-C9-C10 -8°; S15-C16-C17-F18 -170°; C2 on C9 equatorial; C16 on C12 equatorial; C14 on C13 equatorial,0.004
3,O1-C2-C3-C4 -107°; C2-C3-C4-C5 72°; O1-C2-C9-C10 -92°; S15-C16-C17-F18 69°; C2 on C9 equatorial; C16 on C12 equatorial; C14 on C13 equatorial,0.006
4,O1-C2-C3-C4 75°; C2-C3-C4-C5 -52°; O1-C2-C9-C10 -114°; S15-C16-C17-F18 70°; C2 on C9 equatorial; C16 on C12 equatorial; C14 on C13 equatorial,0.016

O=C(Cc1cn[nH]n1)[C@H]1CC[C@H]2[C@@H](CS[C@@H]2C(F)(F)F)C1:

conformer,shape,energy above the lowest (eV)
1,O1-C2-C3-C4 -135°; C2-C3-C4-C5 80°; O1-C2-C9-C10 -118°; S15-C16-C17-F18 -63°; C2 on C9 equatorial; C16 on C12 equatorial; C14 on C13 equatorial,0.000
2,O1-C2-C3-C4 -121°; C2-C3-C4-C5 82°; O1-C2-C9-C10 -50°; S15-C16-C17-F18 57°; C2 on C9 equatorial; C16 on C12 equatorial; C14 on C13 equatorial,0.001
3,O1-C2-C3-C4 -106°; C2-C3-C4-C5 79°; O1-C2-C9-C10 -92°; S15-C16-C17-F18 57°; C2 on C9 equatorial; C16 on C12 equatorial; C14 on C13 equatorial,0.004
4,O1-C2-C3-C4 74°; C2-C3-C4-C5 -58°; O1-C2-C9-C10 -118°; S15-C16-C17-F18 176°; C2 on C9 equatorial; C16 on C12 equatorial; C14 on C13 equatorial,0.014
5,O1-C2-C3-C4 23°; C2-C3-C4-C5 -49°; O1-C2-C9-C10 -97°; S15-C16-C17-F18 176°; C2 on C9 equatorial; C16 on C12 equatorial; C14 on C13 equatorial,0.025

O=C(Cc1cnc(B(O)O)cn1)C1CCCCCC1:

conformer,shape,energy above the lowest (eV)
1,O1-C2-C3-C4 96°; C2-C3-C4-C5 -85°; N6-C7-B8-O9 180°; C7-B8-O9-H23 180°; C7-B8-O10-H24 0°; hydrogen bond O10-H···N6 2.28 Å,0.000
2,O1-C2-C3-C4 120°; C2-C3-C4-C5 -88°; N6-C7-B8-O9 180°; C7-B8-O9-H23 0°; C7-B8-O10-H24 0°; hydrogen bond O10-H···N6 2.23 Å,0.161
3,O1-C2-C3-C4 115°; C2-C3-C4-C5 -81°; N6-C7-B8-O9 0°; C7-B8-O9-H23 0°; C7-B8-O10-H24 0°; hydrogen bond O9-H···N6 2.23 Å,0.181
4,O1-C2-C3-C4 -20°; C2-C3-C4-C5 70°; N6-C7-B8-O9 -179°; C7-B8-O9-H23 1°; C7-B8-O10-H24 -1°; hydrogen bond O10-H···N6 2.22 Å,0.182
5,O1-C2-C3-C4 38°; C2-C3-C4-C5 -78°; N6-C7-B8-O9 -1°; C7-B8-O9-H23 1°; C7-B8-O10-H24 -1°; hydrogen bond O9-H···N6 2.22 Å,0.201

O=C(Cc1cnc(C(=O)O)nc1)c1cccc(F)c1:

conformer,shape,energy above the lowest (eV)
1,O1-C2-C3-C4 -8°; C2-C3-C4-C5 -116°; N6-C7-C8-O9 0°; C7-C8-O10-H23 0°; O1-C2-C13-C14 6°; hydrogen bond O10-H···N11 1.97 Å,0.000
2,O1-C2-C3-C4 -5°; C2-C3-C4-C5 -111°; N6-C7-C8-O9 -178°; C7-C8-O10-H23 0°; O1-C2-C13-C14 -177°; hydrogen bond O10-H···N6 1.98 Å,0.006
3,O1-C2-C3-C4 -95°; C2-C3-C4-C5 -125°; N6-C7-C8-O9 1°; C7-C8-O10-H23 0°; O1-C2-C13-C14 175°; hydrogen bond O10-H···N11 1.98 Å,0.013
4,O1-C2-C3-C4 -94°; C2-C3-C4-C5 57°; N6-C7-C8-O9 -180°; C7-C8-O10-H23 0°; O1-C2-C13-C14 -3°; hydrogen bond O10-H···N6 1.98 Å,0.027
5,O1-C2-C3-C4 97°; C2-C3-C4-C5 125°; N6-C7-C8-O9 -180°; C7-C8-O10-H23 0°; O1-C2-C13-C14 1°; hydrogen bond O10-H···N6 1.98 Å,0.038